# Computed bonds broken and formed (gas phase, 298.15 K, bond dissociation enthalpies in kJ/mol, ±2 kJ/mol)

CCC1=CC(=O)C=CC1=O + C (methane) -> CC1=CC(=O)C=CC1=O + CC (ethane)
Broken: C-C in CCC1=CC(=O)C=CC1=O 439, C-H in C (methane) 438
Formed: C-C in CC1=CC(=O)C=CC1=O 444, C-H in CC (ethane) 423
ΔH = 877 - 867 = 10 kJ/mol

COC(=O)C1=CC(=O)C=CC1=O + C (methane) -> CC(=O)C1=CC(=O)C=CC1=O + CO (methanol)
Broken: C-O in COC(=O)C1=CC(=O)C=CC1=O 358, C-H in C (methane) 438
Formed: C-C in CC(=O)C1=CC(=O)C=CC1=O 303, O-H in CO (methanol) 438
ΔH = 796 - 741 = 55 kJ/mol